**Deprotonation enthalpies (computed, gas phase, 298.15 K, machine-learned potential, ±2 kJ/mol)**

O=C(C=CCO)C1CCC1

| ion formed | atom | deprotonation enthalpy (kJ/mol) |
| --- | --- | --- |
| O=C(C=CCO)[C-]1CCC1 | C | 1477 |
| O=C(C=CC[O-])C1CCC1 | O | 1520 |

CC(=O)NC1CC(C=O)C(=O)O1

| ion formed | atom | deprotonation enthalpy (kJ/mol) |
| --- | --- | --- |
| CC(=O)NC1C[C-](C=O)C(=O)O1 | C | 1380 |
| CC(=O)[N-]C1CC(C=O)C(=O)O1 | N | 1429 |
| [CH2-]C(=O)NC1CC(C=O)C(=O)O1 | C | 1506 |

CCOC(=O)NCOC

| ion formed | atom | deprotonation enthalpy (kJ/mol) |
| --- | --- | --- |
| CCOC(=O)[N-]COC | N | 1496 |

CCOc1cnn[nH]1

| ion formed | atom | deprotonation enthalpy (kJ/mol) |
| --- | --- | --- |
| CCOc1cnn[n-]1 | N | 1422 |